Calculated conformers (gas phase, atoms numbered as in the SMILES, hydrogens last, ±0.1 kcal/mol):

**C[Si](C)(C[N+](=O)[O-])[C@H]1CCCN[C@@H]2CCCC[C@H]21**

conformer: shape, relative energy (kcal/mol)
- 1: C1-Si2-C4-N5 167°; Si2-C4-N5-O6 -101°; C1-Si2-C8-C9 -49°; N12 on C13 equatorial; C8 on C18 equatorial, 0.00
- 2: C1-Si2-C4-N5 71°; Si2-C4-N5-O6 98°; C1-Si2-C8-C9 -45°; N12 on C13 equatorial; C8 on C18 equatorial, 0.66
- 3: C1-Si2-C4-N5 -83°; Si2-C4-N5-O6 78°; C1-Si2-C8-C9 -52°; N12 on C13 equatorial; C8 on C18 equatorial, 1.11
- 4: C1-Si2-C4-N5 -60°; Si2-C4-N5-O6 -86°; C1-Si2-C8-C9 67°; N12 on C13 equatorial; C8 on C18 equatorial, 1.42
- 5: C1-Si2-C4-N5 69°; Si2-C4-N5-O6 -80°; C1-Si2-C8-C9 -168°; N12 on C13 equatorial; C8 on C18 equatorial, 1.45

**C[Si](C)(C[N+](=O)[O-])[C@H]1CCCN[C@@H]2CCCC[C@@H]21**

- 1: C1-Si2-C4-N5 -177°; Si2-C4-N5-O6 -81°; C1-Si2-C8-C9 64°; N12 on C13 axial; C8 on C18 equatorial, 0.00
- 2: C1-Si2-C4-N5 44°; Si2-C4-N5-O6 -96°; C1-Si2-C8-C9 -178°; N12 on C13 axial; C8 on C18 equatorial, 1.21
- 3: C1-Si2-C4-N5 56°; Si2-C4-N5-O6 -89°; C1-Si2-C8-C9 -60°; N12 on C13 axial; C8 on C18 equatorial, 1.25
- 4: C1-Si2-C4-N5 -52°; Si2-C4-N5-O6 -115°; C1-Si2-C8-C9 -53°; N12 on C13 axial; C8 on C18 equatorial, 2.01
- 5: C1-Si2-C4-N5 56°; Si2-C4-N5-O6 -91°; C1-Si2-C8-C9 25°; N12 on C13 equatorial; C8 on C18 axial, 4.67